Computed geometry and vibrations (isolated molecules, Å, at the energy minimum)

CCOC(=O)c1cccc(C)c1, C10H12O2:

Frequencies (harmonic, cm-1): 22, 32, 82, 98, 105, 184, 215, 227, 268, 314, 367, 395, 431, 496, 503, 543, 681, 695, 757, 809, 814, 828, 888, 922, 939, 951, 1002, 1015, 1018, 1068, 1069, 1117, 1139, 1150, 1187, 1188, 1234, 1305, 1317, 1319, 1342, 1403, 1419, 1435, 1466, 1496, 1498, 1505, 1508, 1525, 1529, 1635, 1659, 1773, 3041, 3052, 3069, 3109, 3112, 3131, 3133, 3141, 3173, 3193, 3197, 3223
Zero-point energy: 523.1 kJ/mol
Entropy at 298.15 K (vibrations below 60 cm^-1 counted as 60): 454.5 J/(mol K)
Rotational constants (GHz): 2.349, 0.475, 0.398

24
CCOC(=O)c1cccc(C)c1
H 1.676 -2.195 -2.081
C -1.616 -1.737 -1.363
H -2.998 -2.706 -2.696
H 2.832 3.578 2.817
H 3.106 3.036 1.158
H 0.652 3.287 1.617
H -3.232 -3.101 -0.997
H 0.781 2.140 2.945
C 2.689 2.752 2.122
H -3.741 -1.531 -1.607
H -2.348 -0.240 0.003
O -1.123 1.441 1.362
C -0.222 -0.183 -0.135
H 1.894 -0.328 -0.462
C -0.158 0.942 0.835
C -1.479 -0.687 -0.461
H 3.236 1.888 2.495
C -2.972 -2.298 -1.688
C -0.463 -2.270 -1.940
C 1.221 2.440 1.996
H -0.551 -3.083 -2.649
C 0.795 -1.770 -1.620
O 1.099 1.350 1.065
C 0.923 -0.725 -0.715

CCOC(=O)c1cccc(CN)c1, C10H13NO2:

Frequencies (harmonic, cm-1): 27, 39, 82, 98, 100, 161, 190, 208, 267, 272, 289, 311, 392, 414, 435, 493, 526, 600, 680, 703, 763, 803, 815, 833, 854, 886, 932, 938, 958, 1001, 1009, 1018, 1065, 1080, 1111, 1140, 1150, 1179, 1184, 1189, 1230, 1290, 1304, 1318, 1338, 1347, 1403, 1421, 1435, 1483, 1496, 1508, 1513, 1523, 1528, 1634, 1656, 1662, 1773, 3002, 3052, 3058, 3068, 3111, 3133, 3141, 3187, 3190, 3205, 3221, 3503, 3592
Zero-point energy: 571.3 kJ/mol
Entropy at 298.15 K (vibrations below 60 cm^-1 counted as 60): 473.7 J/(mol K)
Rotational constants (GHz): 2.192, 0.355, 0.311

26
CCOC(=O)c1cccc(CN)c1
C 1.879 -1.363 -0.260
C 1.311 -0.380 1.876
H -1.881 0.743 -4.437
H 2.552 -1.954 -0.866
H 3.270 1.012 3.109
C -2.773 0.406 -3.913
O -1.556 0.261 -1.886
H 3.071 -1.543 1.521
H -2.684 1.920 -2.365
C -2.737 0.838 -2.469
H -0.517 0.761 1.888
H 3.236 0.211 4.523
H 1.383 -1.071 3.891
C -1.368 0.551 -0.589
H -3.644 0.836 -4.403
H -3.606 0.491 -1.914
H -2.831 -0.677 -3.989
C -0.130 -0.064 -0.042
N 3.033 0.127 3.537
H 0.496 -0.994 -1.870
O -2.126 1.238 0.052
C 0.728 -0.829 -0.829
C 2.170 -1.141 1.080
C 0.165 0.158 1.303
C 1.613 -0.159 3.336
H 0.945 0.621 3.714

CCOC(=O)c1cccc(OC)c1, C10H12O3:

Frequencies (harmonic, cm-1): 29, 81, 93, 98, 102, 182, 188, 221, 266, 285, 301, 333, 394, 443, 457, 495, 555, 580, 675, 694, 770, 811, 813, 824, 889, 904, 926, 948, 996, 1013, 1068, 1082, 1103, 1142, 1152, 1178, 1183, 1188, 1215, 1278, 1305, 1313, 1321, 1364, 1403, 1436, 1467, 1494, 1496, 1507, 1508, 1517, 1527, 1529, 1641, 1653, 1771, 3026, 3052, 3069, 3096, 3112, 3133, 3141, 3160, 3192, 3209, 3229, 3231
Zero-point energy: 537.5 kJ/mol
Entropy at 298.15 K (vibrations below 60 cm^-1 counted as 60): 466.0 J/(mol K)
Rotational constants (GHz): 1.810, 0.400, 0.330

25
CCOC(=O)c1cccc(OC)c1
O -1.702 -2.496 2.393
H 1.620 0.838 -3.256
H -1.500 -3.774 0.770
C -2.272 -3.328 1.399
C 1.994 2.926 -2.813
H 2.175 3.210 -3.849
C 0.556 0.799 1.272
O 0.936 1.364 -1.382
H 1.147 1.658 0.997
H 0.766 1.091 3.389
O -0.290 -0.393 -2.048
H 0.171 1.837 -3.239
C -0.002 -0.005 0.288
H -0.595 -0.891 3.988
C -0.419 -0.629 2.954
H 2.954 2.753 -2.330
H -1.181 -1.714 -0.184
C 0.183 0.277 -1.161
C 1.141 1.685 -2.769
H 1.497 3.753 -2.310
H -2.970 -2.771 0.772
C 0.340 0.476 2.610
H -2.804 -4.108 1.932
C -0.770 -1.124 0.620
C -0.976 -1.435 1.957